Reaction energies (calculated, gas phase, 298.15 K, machine-learned potential, ±0.5 kcal/mol)

reaction: reaction enthalpy (kcal/mol)
C=CCS(N)(=O)=O + C -> C=C + CCS(N)(=O)=O: 4.1
C=CCS(N)(=O)=O + Br -> NS(=O)(=O)CCCBr: -17.3
C=CCS(N)(=O)=O + O -> CC(O)CS(N)(=O)=O: -14.4
C=CCS(N)(=O)=O + Cl -> NS(=O)(=O)CCCCl: -15.1